Molecules relaxed and distorted: computed positions (bohr); atoms in the order of the SMILES, hydrogens last

O=CC(=O)CCC(=O)[N+](=O)[O-]:

Relaxed:
{"atoms": ["O", "C", "C", "O", "C", "C", "C", "O", "N", "O", "O", "H", "H", "H", "H", "H"],
 "positions": [[-3.8, -0.745, -5.57], [-1.587, -1.182, -5.271], [-0.356, -1.14, -2.671], [1.849, -1.718, -2.491], [-1.988, -0.403, -0.463], [-0.491, -0.379, 1.976], [1.414, 1.709, 1.952], [1.612, 3.418, 0.528], [3.318, 1.584, 4.187], [2.824, 0.058, 5.854], [5.102, 3.014, 4.11], [-0.289, -1.66, -6.825], [-2.834, 1.431, -0.869], [-3.557, -1.737, -0.351], [-1.71, -0.095, 3.612], [0.497, -2.155, 2.291]]}

0.0339 hartree higher:
{"atoms": ["O", "C", "C", "O", "C", "C", "C", "O", "N", "O", "O", "H", "H", "H", "H", "H"],
 "positions": [[-3.652, -0.794, -5.658], [-1.587, -1.091, -5.282], [-0.353, -1.119, -2.621], [1.873, -1.654, -2.505], [-1.954, -0.287, -0.566], [-0.482, -0.32, 1.905], [1.309, 1.807, 1.958], [1.567, 3.393, 0.42], [3.187, 1.51, 4.173], [2.816, 0.028, 5.868], [4.943, 3.107, 4.113], [-0.169, -1.729, -6.931], [-2.762, 1.436, -0.83], [-3.531, -1.534, -0.218], [-1.7, -0.077, 3.542], [0.497, -2.175, 2.203]]}

FC(F)(F)c1ccc([C@@H]2CO2)cc1:

Relaxed:
{"atoms": ["F", "C", "F", "F", "C", "C", "C", "C", "C", "C", "O", "C", "C", "H", "H", "H", "H", "H", "H", "H"],
 "positions": [[7.494, -0.5, -0.302], [5.979, 1.386, -1.056], [6.787, 3.475, 0.13], [6.381, 1.73, -3.523], [3.263, 0.842, -0.471], [1.42, 1.021, -2.331], [-1.091, 0.554, -1.726], [-1.766, -0.094, 0.733], [-4.439, -0.633, 1.389], [-5.948, -2.427, -0.093], [-6.307, 0.231, -0.35], [0.097, -0.254, 2.591], [2.607, 0.203, 1.996], [1.94, 1.529, -4.238], [-2.549, 0.725, -3.146], [-4.938, -0.367, 3.357], [-7.492, -3.429, 0.796], [-5.065, -3.338, -1.699], [-0.423, -0.733, 4.509], [4.051, 0.077, 3.434]]}

0.0209 hartree higher:
{"atoms": ["F", "C", "F", "F", "C", "C", "C", "C", "C", "C", "O", "C", "C", "H", "H", "H", "H", "H", "H", "H"],
 "positions": [[7.492, -0.544, -0.325], [5.883, 1.379, -1.036], [6.783, 3.44, 0.122], [6.383, 1.734, -3.481], [3.283, 0.856, -0.498], [1.411, 0.991, -2.333], [-1.08, 0.569, -1.744], [-1.806, -0.157, 0.807], [-4.442, -0.651, 1.375], [-5.949, -2.351, -0.017], [-6.31, 0.135, -0.323], [0.069, -0.265, 2.584], [2.565, 0.184, 2.071], [1.947, 1.507, -4.248], [-2.496, 0.787, -3.145], [-4.952, -0.368, 3.377], [-7.489, -3.417, 0.777], [-5.092, -3.291, -1.646], [-0.426, -0.776, 4.549], [4.051, 0.106, 3.427]]}